**Tautomeric equilibria (calculated, gas phase, 298.15 K, from a machine-learned potential, ±2 kJ/mol)**

tautomer A	tautomer B	ΔH (A to B) (kJ/mol)	ΔG (A to B) (kJ/mol)	B at equilibrium (%)
COC(=O)COC(=O)CBr	COC(=O)COC(O)=CBr	102.3	102.6	<1
COC(=O)COC(=O)CBr	COC(O)=COC(O)=CBr	211.6	212.8	<1
COC(=O)COC(=O)CBr	COC(O)=COC(=O)CBr	116.1	115.0	<1
COC(=O)COC(=O)CC#N	COC(O)=COC(O)=CC#N	186.8	187.6	<1
COC(=O)COC(=O)CC#N	COC(O)=COC(=O)CC#N	117.2	115.5	<1
COC(=O)COC(=O)CC#N	COC(=O)COC(O)=CC#N	73.4	74.7	<1